**Conformers of C(#C[C@]12CCN[C@@H]1CCO2)C1CCCC1, computed (gas phase, atoms numbered as in the SMILES, hydrogens last, ±0.1 kcal/mol)**

conformer: shape, ΔE (kcal/mol)
1: differs in other angles, 0.00
2: differs in other angles, 0.40
3: differs in other angles, 1.76
4: differs in other angles, 2.31